# Enthalpies of isomers of C8H14OSi, calculated (gas phase, 298.15 K, from a machine-learned potential, ±0.2 kcal/mol)

isomer	enthalpy above the lowest of these (kcal/mol)
C#C/C=C/[C@@H](O)[Si](C)(C)C	0.0
C#C/C=C\[C@@H](O)[Si](C)(C)C	0.0